Conformers of COC(=O)C[C@](O)(S)C#N, computed (gas phase, atoms numbered as in the SMILES, hydrogens last, ±0.004 eV)

conformer: shape | energy above the lowest (eV)
- 1: C1-O2-C3-O4 -1°; O2-C3-C5-C6 147°; C3-C5-C6-O7 57°; C5-C6-O7-H16 -48°; C5-C6-S8-H17 176°; hydrogen bond O7-H···O4 1.90 Å | 0.000
- 2: C1-O2-C3-O4 1°; O2-C3-C5-C6 -154°; C3-C5-C6-O7 -58°; C5-C6-O7-H16 50°; C5-C6-S8-H17 65°; hydrogen bond O7-H···O4 1.91 Å | 0.046
- 3: C1-O2-C3-O4 0°; O2-C3-C5-C6 -150°; C3-C5-C6-O7 -59°; C5-C6-O7-H16 48°; C5-C6-S8-H17 -71°; hydrogen bond O7-H···O4 1.91 Å | 0.055
- 4: C1-O2-C3-O4 1°; O2-C3-C5-C6 -151°; C3-C5-C6-O7 59°; C5-C6-O7-H16 -167°; C5-C6-S8-H17 54° | 0.072
- 5: C1-O2-C3-O4 -3°; O2-C3-C5-C6 -52°; C3-C5-C6-O7 69°; C5-C6-O7-H16 -50°; C5-C6-S8-H17 179° | 0.093